Proton affinities, calculated (isolated molecules, 298.15 K, machine-learned potential, ±2 kJ/mol)

O=C(O)C(B(O)O)C(=O)O:

{"ion_formed": "O=C(O)C(B(O)O)C(O)=[OH+]", "atom": "O", "proton_affinity_kj_per_mol": 840}

O=C(O)c1ccccc1S:

{"ion_formed": "OC(=[OH+])c1ccccc1S", "atom": "O", "proton_affinity_kj_per_mol": 850}
{"ion_formed": "O=C(O)c1ccccc1[SH2+]", "atom": "S", "proton_affinity_kj_per_mol": 780}

CCc1cc(SC)n[nH]1:

{"ion_formed": "CCc1cc(SC)[nH+][nH]1", "atom": "N", "proton_affinity_kj_per_mol": 931}
{"ion_formed": "CCc1cc([SH+]C)n[nH]1", "atom": "S", "proton_affinity_kj_per_mol": 854}